**Enthalpies of isomers, calculated (isolated molecules, 298.15 K, ±0.8 kJ/mol)**

**C5H9NO**

isomer: ΔH relative to the lowest isomer listed (kJ/mol)
- C=CC[C@@H]1O[C@@H]1N: 4
- C=CC[C@@H]1O[C@H]1N: 0

**C11H17N**

- CC#C[C@@H]1C=CCC[C@H]1N(C)C: 0
- CC#C[C@@H]1C=CCC[C@@H]1N(C)C: 1

**C5H7ClO2**

- O=C[C@@H]1C[C@H](Cl)CO1: 0
- O=C[C@@H]1C[C@@H](Cl)CO1: 4